Geometry, computed (gas phase, Å, at the energy minimum):

15
C3H7ClN2OS
H 0.0870 -0.3191 -1.3474
C -1.3173 1.2252 -1.4721
H -1.5282 1.0598 -2.5208
N -0.0865 0.6430 -1.1030
H -0.6096 -1.5653 1.0004
Cl -2.7234 0.5024 -0.5774
C 0.5861 1.1365 -0.0112
H 0.5657 -1.7671 2.3314
H 2.0263 0.6829 1.3056
N 1.5716 0.2989 0.4924
O 0.3853 2.2323 0.4650
H 0.3339 -3.0649 1.1424
H -1.3086 2.2779 -1.2209
S 1.6659 -1.3570 0.2268
C 0.3517 -1.9856 1.2887
SMILES: CSNC(=O)NCCl

25
C8H16S
H 0.5863 -1.8047 -1.4758
H 0.8403 0.4665 -2.4870
C 1.5148 -0.6299 1.1361
C -0.0666 0.2184 -1.9262
C 0.4046 -1.3361 1.8399
H -0.3385 -1.6585 -2.9733
H -2.1694 0.6984 -2.0405
C 1.3833 0.2623 0.1486
H 0.6267 -2.3993 1.9319
H -0.4099 1.4133 4.2036
C -1.2491 0.9140 -2.5871
C -0.3112 0.9269 3.2362
H 2.2935 0.6902 -0.2593
C 0.1133 0.7311 -0.4913
H 0.1192 1.8246 -0.5134
S 0.2048 -0.7670 3.5527
H 2.5101 -0.8539 1.5016
H -0.7585 0.4369 0.0967
H -1.2728 0.9516 2.7266
H 0.4364 1.4517 2.6449
H -1.1624 -1.5708 -1.4175
H -1.1147 1.9956 -2.6043
H -0.5466 -1.2404 1.3203
C -0.2499 -1.2930 -1.9505
H -1.3837 0.5719 -3.6131
SMILES: CSC/C=C\CC(C)C

27
C11H14ClN
H 1.4514 -1.7475 0.8062
C -1.8885 -0.4921 -1.4515
Cl -5.6799 -0.5367 -0.2061
C -3.2307 -0.8270 -1.3079
H 3.0680 0.3839 2.2502
H -1.2770 -1.0356 -2.1589
H -4.0851 1.4294 1.0735
H 4.7859 -1.3022 1.9637
H 0.2957 1.9299 -0.7291
H 2.5314 1.6359 0.1257
C -2.1210 1.2140 0.2140
H 0.6254 0.5269 1.2517
C 0.1500 0.8508 -0.8087
H -3.6718 -1.6183 -1.8956
C -1.3135 0.5289 -0.6953
H -1.6957 2.0139 0.8066
H 4.4638 -1.3420 0.1433
C 3.2836 -0.0017 1.2584
C -3.4634 0.8945 0.3709
H 0.5284 0.5297 -1.7805
C 4.2266 -0.9326 1.1165
C 0.9828 0.1661 0.2751
N 0.8565 -1.2800 0.1338
H -0.0950 -1.5725 0.3165
C -4.0068 -0.1292 -0.3940
C 2.4557 0.5455 0.1390
H 2.8232 0.1679 -0.8172
SMILES: C=CC[C@H](N)Cc1ccc(Cl)cc1